Molecules relaxed and distorted, computed positions (Å). Atoms in the order of the SMILES, hydrogens last

## Nc1ccc([C@@H]2C=C[C@@H](B(O)O)C=C2)cc1

2.385 eV higher:
30
positions
N -0.073 4.906 1.975
C -0.145 3.596 1.370
C -0.814 3.524 0.148
C -0.789 2.352 -0.537
C -0.274 1.140 0.010
C -0.338 -0.038 -0.832
C -1.166 -1.090 0.008
C -0.647 -2.281 0.322
C 0.626 -2.896 -0.131
B 0.467 -3.934 -1.242
O 1.384 -5.021 -1.372
O -0.701 -4.029 -2.052
C 1.502 -1.790 -0.806
C 1.078 -0.586 -1.099
C 0.322 1.333 1.233
C 0.391 2.519 1.917
H -0.764 5.544 1.807
H 0.029 4.838 3.035
H -1.209 4.513 -0.337
H -1.465 2.344 -1.568
H -0.876 0.061 -1.682
H -2.132 -0.747 0.385
H -1.376 -2.958 0.883
H 1.138 -3.340 0.732
H 1.087 -5.596 -2.193
H -1.366 -3.335 -1.869
H 2.489 -2.066 -1.033
H 1.666 0.080 -1.572
H 0.791 0.299 1.613
H 0.939 2.479 2.841

Relaxed:
30
positions
N -0.043 4.884 2.040
C -0.163 3.663 1.370
C -0.802 3.589 0.132
C -0.860 2.383 -0.557
C -0.287 1.226 -0.039
C -0.347 -0.095 -0.784
C -1.134 -1.106 0.008
C -0.685 -2.324 0.323
C 0.620 -2.881 -0.156
B 0.402 -4.012 -1.252
O 1.380 -4.938 -1.442
O -0.711 -4.058 -2.037
C 1.476 -1.820 -0.789
C 1.037 -0.598 -1.095
C 0.349 1.307 1.200
C 0.413 2.503 1.896
H -0.763 5.550 1.815
H 0.071 4.796 3.036
H -1.247 4.478 -0.295
H -1.359 2.347 -1.518
H -0.870 0.103 -1.727
H -2.101 -0.782 0.373
H -1.306 -2.970 0.932
H 1.168 -3.333 0.677
H 1.171 -5.535 -2.163
H -1.326 -3.354 -1.816
H 2.494 -2.097 -1.036
H 1.708 0.109 -1.568
H 0.800 0.418 1.622
H 0.918 2.548 2.853

## C#CBCCC=C

Relaxed:
16
positions
C -1.207 -0.252 3.283
C -0.259 -0.530 2.576
B 0.918 -0.872 1.683
C 1.014 -0.389 0.203
C -0.169 0.393 -0.369
C 0.055 0.799 -1.792
C -0.712 0.426 -2.816
H -2.035 -0.014 3.907
H 1.800 -1.528 2.143
H 1.229 -1.266 -0.421
H 1.936 0.205 0.132
H -0.338 1.280 0.245
H -1.079 -0.207 -0.301
H 0.922 1.423 -1.983
H -0.493 0.735 -3.828
H -1.581 -0.200 -2.663

0.620 eV higher:
16
positions
C -1.249 -0.225 3.274
C -0.258 -0.555 2.558
B 0.898 -0.856 1.686
C 1.000 -0.407 0.216
C -0.192 0.406 -0.389
C 0.071 0.836 -1.789
C -0.715 0.375 -2.802
H -2.031 -0.017 3.832
H 1.802 -1.535 2.171
H 1.280 -1.282 -0.414
H 1.868 0.166 0.132
H -0.361 1.220 0.295
H -1.085 -0.235 -0.303
H 0.922 1.461 -1.973
H -0.538 0.723 -3.868
H -1.569 -0.177 -2.683